**Proton affinities, calculated (isolated molecules, 298.15 K, from a machine-learned potential, ±0.5 kcal/mol)**

COC(=O)CC=NCC1CC1

ion formed: atom, proton affinity (kcal/mol)
COC(=O)CC=[NH+]CC1CC1: N, 233.1

OCCc1cnn[nH]1

OCCc1c[nH+]n[nH]1: N, 224.6
OCCc1cn[nH+][nH]1: N, 214.2
[OH2+]CCc1cnn[nH]1: O, 181.1

NCCN=CCCl

NCC[NH+]=CCCl: N, 227.0
[NH3+]CCN=CCCl: N, 224.7

C#CCC(C=C)OC=C

C#CCC(C=C)[OH+]C=C: O, 195.0

CC(=O)c1nc(C#N)cs1

CC(=O)c1[nH+]c(C#N)cs1: N, 200.3
CC(=[OH+])c1nc(C#N)cs1: O, 192.2
CC(=O)c1nc(C#[NH+])cs1: N, 188.1

OCc1nnns1

OCc1[nH+]nns1: N, 203.4
OCc1n[nH+]ns1: N, 202.6
OCc1nn[nH+]s1: N, 195.8

CC(=O)OC(C[Si](C)(C)C)P(C)C

CC(=O)OC(C[Si](C)(C)C)[PH+](C)C: P, 231.8
CC(=[OH+])OC(C[Si](C)(C)C)P(C)C: O, 209.3
CC(=O)[OH+]C(C[Si](C)(C)C)P(C)C: O, 188.5

O=S(=O)(c1ccc2cnncc2c1)c1cncnn1

O=S(=O)(c1ccc2cn[nH+]cc2c1)c1cncnn1: N, 221.5
O=S(=O)(c1ccc2c[nH+]ncc2c1)c1cncnn1: N, 220.9
O=S(=O)(c1ccc2cnncc2c1)c1cncn[nH+]1: N, 200.6
O=S(=O)(c1ccc2cnncc2c1)c1cnc[nH+]n1: N, 199.6
O=S(=O)(c1ccc2cnncc2c1)c1c[nH+]cnn1: N, 191.7
O=S(=[OH+])(c1ccc2cnncc2c1)c1cncnn1: O, 187.8

C=C(O)CCOC

C=C(O)CC[OH+]C: O, 204.5

FCPc1ccco1

FC[PH2+]c1ccco1: P, 204.0

NC(=O)C1CC=CC(=O)C1

NC(=[OH+])C1CC=CC(=O)C1: O, 207.4

CN(C)C=CCN(C)C

CN(C)C=CC[NH+](C)C: N, 238.4
CN(C)CC=C[NH+](C)C: N, 236.1